**Conformers (calculated, gas phase, atoms numbered as in the SMILES, hydrogens last, ±0.1 kcal/mol)**

C#CC[SiH2]Cc1ccccc1

| conformer | shape | energy above the lowest (kcal/mol) |
| --- | --- | --- |
| 1 | C2-C3-Si4-C5 -58°; C3-Si4-C5-C6 -57°; Si4-C5-C6-C7 93° | 0.00 |
| 2 | C2-C3-Si4-C5 -178°; C3-Si4-C5-C6 -55°; Si4-C5-C6-C7 95° | 1.33 |
| 3 | C2-C3-Si4-C5 -57°; C3-Si4-C5-C6 -180°; Si4-C5-C6-C7 89° | 1.33 |
| 4 | C2-C3-Si4-C5 -180°; C3-Si4-C5-C6 180°; Si4-C5-C6-C7 89° | 2.02 |
| 5 | C2-C3-Si4-C5 71°; C3-Si4-C5-C6 -56°; Si4-C5-C6-C7 104° | 2.03 |

CN(C)[C@@H]1CCC[C@@H]1C(F)(F)F

| conformer | shape | energy above the lowest (kcal/mol) |
| --- | --- | --- |
| 1 | C1-N2-C4-C5 -174°; C7-C8-C9-F10 175° | 0.00 |
| 2 | C1-N2-C4-C5 -79°; C7-C8-C9-F10 -177° | 1.79 |
| 3 | C1-N2-C4-C5 -155°; C7-C8-C9-F10 -57° | 2.59 |
| 4 | C1-N2-C4-C5 35°; C7-C8-C9-F10 60° | 3.28 |

CSc1cccc(S(=O)(=O)NCC(C)(C)C)c1

| conformer | shape | energy above the lowest (kcal/mol) |
| --- | --- | --- |
| 1 | C1-S2-C3-C4 178°; C6-C7-S8-O9 -28°; C7-S8-N11-C12 61°; S8-N11-C12-C13 160°; N11-C12-C13-C14 -63° | 0.00 |
| 2 | C1-S2-C3-C4 -179°; C6-C7-S8-O9 -25°; C7-S8-N11-C12 63°; S8-N11-C12-C13 148°; N11-C12-C13-C14 59° | 0.05 |
| 3 | C1-S2-C3-C4 179°; C6-C7-S8-O9 -12°; C7-S8-N11-C12 -80°; S8-N11-C12-C13 143°; N11-C12-C13-C14 -62° | 0.61 |
| 4 | C1-S2-C3-C4 0°; C6-C7-S8-O9 -27°; C7-S8-N11-C12 62°; S8-N11-C12-C13 141°; N11-C12-C13-C14 178° | 0.67 |
| 5 | C1-S2-C3-C4 2°; C6-C7-S8-O9 -33°; C7-S8-N11-C12 83°; S8-N11-C12-C13 -137°; N11-C12-C13-C14 62° | 1.12 |

c1c(C2CCC2)n[nH]c1C1CCC1

| conformer | shape | energy above the lowest (kcal/mol) |
| --- | --- | --- |
| 1 | C1-C2-C3-C4 -128°; N8-C9-C10-C11 -127° | 0.00 |
| 2 | C1-C2-C3-C4 -161°; N8-C9-C10-C11 97° | 0.13 |
| 3 | C1-C2-C3-C4 -128°; N8-C9-C10-C11 -53° | 0.17 |
| 4 | C1-C2-C3-C4 66°; N8-C9-C10-C11 143° | 0.89 |